Computed forces (±0.009 eV/Å), one bond to hydrogen stretched or pressed. Atoms in the order of the SMILES, hydrogens last

molecule	bond	relaxed length (Å)	length (Å)	force on H, away from its neighbour (eV/Å)	energy above the relaxed shape (eV)
CC(=O)O[C@@H]1CCC=C1CC(=O)O	C10–H23	1.085	0.955	6.550	0.378
CS(=O)(=O)COC(=S)Cc1ccccc1	C1–H16	1.088	0.957	6.474	0.371
O=C1NC(=O)[C@@H](C2CC2)[C@@H]1C(F)(F)F	C7–H17	1.083	1.300	-4.036	0.537
C[S@@](=O)COCOCC(=O)O	C4–H16	1.096	1.316	-3.721	0.506
COC(=O)CC(=O)C(=O)CB(O)O	C1–H14	1.084	0.997	3.828	0.152
C=C[C@@H](CF)O/C=C/CCO	C9–H21	1.093	1.005	3.691	0.149